## Bonds broken and formed, computed (gas phase, 298.15 K, bond dissociation enthalpies in kcal/mol, machine-learned potential, ±0.6 kcal/mol)

CC(C)(C)C1CN(O)CCO1 + ClCl (chlorine) → CCl (chloromethane) + CC(C)(Cl)C1CN(O)CCO1: ΔH -25.0 kcal/mol
  broken: C-C in CC(C)(C)C1CN(O)CCO1 87.0, Cl-Cl in ClCl (chlorine) 57.8
  formed: C-Cl in CCl (chloromethane) 83.6, C-Cl in CC(C)(Cl)C1CN(O)CCO1 86.2